Enthalpies of isomers (computed, isolated molecules, 298.15 K)

C12H22 (±0.2 kcal/mol):

{"isomer": "C=C[C@H]1CCC[C@@H](C(C)(C)C)C1", "delta_h_relative_to_the_lowest_isomer_listed_kcal_per_mol": 0.0}
{"isomer": "C=C[C@H]1CCC[C@H](C(C)(C)C)C1", "delta_h_relative_to_the_lowest_isomer_listed_kcal_per_mol": 1.8}

C4H9NO (±0.3 kcal/mol):

{"isomer": "C=C[C@](C)(N)O", "delta_h_relative_to_the_lowest_isomer_listed_kcal_per_mol": 0.0}
{"isomer": "C/C(=C/O)CN", "delta_h_relative_to_the_lowest_isomer_listed_kcal_per_mol": 1.5}
{"isomer": "C=CC[C@H](N)O", "delta_h_relative_to_the_lowest_isomer_listed_kcal_per_mol": 2.2}

C9H9ClO2 (±0.2 kcal/mol):

{"isomer": "O=C[C@H](/C=C/c1ccco1)CCl", "delta_h_relative_to_the_lowest_isomer_listed_kcal_per_mol": 0.0}
{"isomer": "O=C[C@H](/C=C\\c1ccco1)CCl", "delta_h_relative_to_the_lowest_isomer_listed_kcal_per_mol": 0.5}

C11H10O3 (±0.2 kcal/mol):

{"isomer": "O=CC(C=O)/C=C\\Oc1ccccc1", "delta_h_relative_to_the_lowest_isomer_listed_kcal_per_mol": 0.0}
{"isomer": "O=CC(C=O)/C=C/Oc1ccccc1", "delta_h_relative_to_the_lowest_isomer_listed_kcal_per_mol": 2.4}

C11H15BN2O2 (±0.7 kcal/mol):

{"isomer": "C=C[C@H](N/C=C\\c1ccc(N)cc1)B(O)O", "delta_h_relative_to_the_lowest_isomer_listed_kcal_per_mol": 0.0}
{"isomer": "OB(O)c1ccnn1C#CC1CCCCC1", "delta_h_relative_to_the_lowest_isomer_listed_kcal_per_mol": 23.1}

C14H16O3 (±0.3 kcal/mol):

{"isomer": "COc1ccc(/C=C/[C@H]2C[C@H]2OC(C)=O)cc1", "delta_h_relative_to_the_lowest_isomer_listed_kcal_per_mol": 0.0}
{"isomer": "COc1ccc(/C=C/[C@H]2C[C@@H]2OC(C)=O)cc1", "delta_h_relative_to_the_lowest_isomer_listed_kcal_per_mol": 0.2}
{"isomer": "COc1ccc(/C=C\\[C@H]2C[C@H]2OC(C)=O)cc1", "delta_h_relative_to_the_lowest_isomer_listed_kcal_per_mol": 0.3}
{"isomer": "COc1ccc(/C=C\\[C@H]2C[C@@H]2OC(C)=O)cc1", "delta_h_relative_to_the_lowest_isomer_listed_kcal_per_mol": 0.4}

C16H25N3 (±0.3 kcal/mol):

{"isomer": "C[C@H](c1ccncc1)[C@]12CCCC[C@H]1NCCNC2", "delta_h_relative_to_the_lowest_isomer_listed_kcal_per_mol": 0.0}
{"isomer": "C[C@H](c1ccncc1)[C@@]12CCCC[C@H]1NCCNC2", "delta_h_relative_to_the_lowest_isomer_listed_kcal_per_mol": 1.7}
{"isomer": "C[C@H](c1ccncc1)[C@@]12CCCC[C@@H]1NCCNC2", "delta_h_relative_to_the_lowest_isomer_listed_kcal_per_mol": 2.9}
{"isomer": "C[C@H](c1ccncc1)[C@]12CCCC[C@@H]1NCCNC2", "delta_h_relative_to_the_lowest_isomer_listed_kcal_per_mol": 3.2}

C8H15BO2 (±0.2 kcal/mol):

{"isomer": "C=C[C@H]1CCC[C@@H](B(O)O)C1", "delta_h_relative_to_the_lowest_isomer_listed_kcal_per_mol": 0.0}
{"isomer": "C=C[C@H]1CCC[C@H](B(O)O)C1", "delta_h_relative_to_the_lowest_isomer_listed_kcal_per_mol": 2.2}